Conformers (computed, gas phase, atoms numbered as in the SMILES, hydrogens last, machine-learned potential, ±0.004 eV):

CC(=O)N[C@H](CN)C(=O)O

conformer,shape,ΔE (eV)
1,C1-C2-N4-C5 -172°; C2-N4-C5-C6 -78°; N4-C5-C6-N7 170°; C5-C6-N7-H18 -78°; N4-C5-C8-O9 -9°; hydrogen bond O10-H···N7 1.78 Å,0.000
2,C1-C2-N4-C5 -172°; C2-N4-C5-C6 -175°; N4-C5-C6-N7 -51°; C5-C6-N7-H18 -68°; N4-C5-C8-O9 29°,0.153
3,C1-C2-N4-C5 174°; C2-N4-C5-C6 -159°; N4-C5-C6-N7 174°; C5-C6-N7-H18 60°; N4-C5-C8-O9 117°; hydrogen bond O10-H···O3 1.75 Å,0.163
4,C1-C2-N4-C5 -172°; C2-N4-C5-C6 -99°; N4-C5-C6-N7 56°; C5-C6-N7-H18 -63°; N4-C5-C8-O9 13°,0.165
5,C1-C2-N4-C5 -176°; C2-N4-C5-C6 -80°; N4-C5-C6-N7 163°; C5-C6-N7-H18 53°; N4-C5-C8-O9 11°,0.189

CC(=O)N[C@H](NC(C)(C)C)C(=O)O

conformer,shape,ΔE (eV)
1,C1-C2-N4-C5 -166°; C2-N4-C5-N6 -109°; N4-C5-N6-C7 78°; C5-N6-C7-C8 172°; N4-C5-C11-O12 -19°; hydrogen bond O13-H···N6 1.95 Å,0.000
2,C1-C2-N4-C5 165°; C2-N4-C5-N6 62°; N4-C5-N6-C7 83°; C5-N6-C7-C8 -174°; N4-C5-C11-O12 -34°; hydrogen bond N6-H···O3 2.13 Å; hydrogen bond O13-H···N6 1.91 Å,0.010
3,C1-C2-N4-C5 -172°; C2-N4-C5-N6 -74°; N4-C5-N6-C7 142°; C5-N6-C7-C8 59°; N4-C5-C11-O12 -67°; hydrogen bond O13-H···N6 1.85 Å,0.081
4,C1-C2-N4-C5 -169°; C2-N4-C5-N6 50°; N4-C5-N6-C7 72°; C5-N6-C7-C8 58°; N4-C5-C11-O12 -119°; hydrogen bond O13-H···O3 1.72 Å,0.114
5,C1-C2-N4-C5 168°; C2-N4-C5-N6 66°; N4-C5-N6-C7 78°; C5-N6-C7-C8 -56°; N4-C5-C11-O12 -27°; hydrogen bond N6-H···O3 2.25 Å,0.206

CC(=O)N[C@H](N[C@@H]1CO1)C(=O)O

conformer,shape,ΔE (eV)
1,C1-C2-N4-C5 -172°; C2-N4-C5-N6 -75°; N4-C5-N6-C7 134°; C5-N6-C7-C8 143°; N4-C5-C10-O11 -11°; hydrogen bond O12-H···O9 1.83 Å,0.000
2,C1-C2-N4-C5 -171°; C2-N4-C5-N6 -89°; N4-C5-N6-C7 76°; C5-N6-C7-C8 -105°; N4-C5-C10-O11 -20°; hydrogen bond O12-H···N6 2.01 Å,0.058
3,C1-C2-N4-C5 164°; C2-N4-C5-N6 65°; N4-C5-N6-C7 73°; C5-N6-C7-C8 143°; N4-C5-C10-O11 -30°; hydrogen bond N6-H···O3 2.15 Å; hydrogen bond O12-H···N6 1.99 Å,0.062
4,C1-C2-N4-C5 174°; C2-N4-C5-N6 -158°; N4-C5-N6-C7 53°; C5-N6-C7-C8 -110°; N4-C5-C10-O11 110°; hydrogen bond O12-H···O3 1.76 Å,0.145
5,C1-C2-N4-C5 -173°; C2-N4-C5-N6 52°; N4-C5-N6-C7 55°; C5-N6-C7-C8 129°; N4-C5-C10-O11 -119°; hydrogen bond O12-H···O3 1.72 Å,0.157